Calculated electron affinities of radicals (gas phase, 298.15 K, ±2 kJ/mol)

| radical | anion | electron affinity (kJ/mol) |
| --- | --- | --- |
| [CH2]S(=O)(=O)c1cscc1C(C)C | [CH2-]S(=O)(=O)c1cscc1C(C)C | 238 |